Computed bonds broken and formed (isolated molecules, 298.15 K, bond dissociation enthalpies in kJ/mol, ±2 kJ/mol):

FC(F)c1ncncn1 + ammonia (N) → Nc1ncncn1 + FCF: ΔH -39.3 kJ/mol
  broken: C-C in FC(F)c1ncncn1 414.8, N-H in ammonia (N) 448.6
  formed: C-N in Nc1ncncn1 477.6, C-H in FCF 425.1

FC(F)c1ncno1 + methane (C) → Cc1noc(C(F)F)n1 + hydrogen ([H][H]): ΔH 23.5 kJ/mol
  broken: C-H in FC(F)c1ncno1 501.6, C-H in methane (C) 438.0
  formed: C-C in Cc1noc(C(F)F)n1 480.7, H-H in hydrogen ([H][H]) 435.4